# Computed conformers (isolated molecules, atoms numbered as in the SMILES, hydrogens last, machine-learned potential, ±0.4 kJ/mol)

## C/N=C(/CO)Cc1ccc(C#N)cc1

| conformer | shape | energy above the lowest (kJ/mol) |
| --- | --- | --- |
| 1 | N2-C3-C4-O5 -2°; C3-C4-O5-H20 2°; N2-C3-C6-C7 67°; C3-C6-C7-C8 -155°; hydrogen bond O5-H···N2 1.98 Å | 0.00 |
| 2 | N2-C3-C4-O5 0°; C3-C4-O5-H20 0°; N2-C3-C6-C7 -65°; C3-C6-C7-C8 148°; hydrogen bond O5-H···N2 1.98 Å | 0.04 |
| 3 | N2-C3-C4-O5 -3°; C3-C4-O5-H20 4°; N2-C3-C6-C7 82°; C3-C6-C7-C8 171°; hydrogen bond O5-H···N2 1.99 Å | 0.43 |

## C/N=C(\CO)Cc1ccc(C#N)cc1

| conformer | shape | energy above the lowest (kJ/mol) |
| --- | --- | --- |
| 1 | N2-C3-C4-O5 178°; C3-C4-O5-H20 72°; N2-C3-C6-C7 108°; C3-C6-C7-C8 -56° | 0.00 |
| 2 | N2-C3-C4-O5 169°; C3-C4-O5-H20 175°; N2-C3-C6-C7 103°; C3-C6-C7-C8 112° | 1.78 |
| 3 | N2-C3-C4-O5 65°; C3-C4-O5-H20 63°; N2-C3-C6-C7 -113°; C3-C6-C7-C8 59° | 4.37 |
| 4 | N2-C3-C4-O5 151°; C3-C4-O5-H20 -75°; N2-C3-C6-C7 107°; C3-C6-C7-C8 -81° | 4.39 |

## C/N=C(/CO)Cc1ccc(Cl)cc1

| conformer | shape | energy above the lowest (kJ/mol) |
| --- | --- | --- |
| 1 | N2-C3-C4-O5 -1°; C3-C4-O5-H19 1°; N2-C3-C6-C7 67°; C3-C6-C7-C8 31°; hydrogen bond O5-H···N2 1.97 Å | 0.00 |
| 2 | N2-C3-C4-O5 -4°; C3-C4-O5-H19 5°; N2-C3-C6-C7 87°; C3-C6-C7-C8 -20°; hydrogen bond O5-H···N2 1.98 Å | 0.46 |
| 3 | N2-C3-C4-O5 -3°; C3-C4-O5-H19 3°; N2-C3-C6-C7 92°; C3-C6-C7-C8 -32°; hydrogen bond O5-H···N2 1.98 Å | 0.54 |
| 4 | N2-C3-C4-O5 1°; C3-C4-O5-H19 0°; N2-C3-C6-C7 123°; C3-C6-C7-C8 -65°; hydrogen bond O5-H···N2 1.97 Å | 3.43 |
| 5 | N2-C3-C4-O5 126°; C3-C4-O5-H19 -72°; N2-C3-C6-C7 120°; C3-C6-C7-C8 101° | 15.83 |

## C/N=C(/CO)OC(C)=O

| conformer | shape | energy above the lowest (kJ/mol) |
| --- | --- | --- |
| 1 | N2-C3-C4-O5 -4°; C3-C4-O5-H15 6°; N2-C3-O6-C7 -71°; C3-O6-C7-C8 177°; hydrogen bond O5-H···N2 2.08 Å | 0.00 |
| 2 | N2-C3-C4-O5 13°; C3-C4-O5-H15 -13°; N2-C3-O6-C7 153°; C3-O6-C7-C8 174°; hydrogen bond O5-H···N2 2.03 Å | 7.03 |
| 3 | N2-C3-C4-O5 -152°; C3-C4-O5-H15 -90°; N2-C3-O6-C7 -137°; C3-O6-C7-C8 -174°; hydrogen bond O5-H···O9 2.25 Å | 10.06 |
| 4 | N2-C3-C4-O5 -3°; C3-C4-O5-H15 4°; N2-C3-O6-C7 79°; C3-O6-C7-C8 8°; hydrogen bond O5-H···N2 2.07 Å | 19.37 |

## C/N=C(\CO)OC(C)=O

| conformer | shape | energy above the lowest (kJ/mol) |
| --- | --- | --- |
| 1 | N2-C3-C4-O5 70°; C3-C4-O5-H15 59°; N2-C3-O6-C7 -121°; C3-O6-C7-C8 180°; hydrogen bond O5-H···O9 2.08 Å | 0.00 |
| 2 | N2-C3-C4-O5 180°; C3-C4-O5-H15 -71°; N2-C3-O6-C7 -117°; C3-O6-C7-C8 180°; hydrogen bond O5-H···O9 2.11 Å | 6.08 |
| 3 | N2-C3-C4-O5 178°; C3-C4-O5-H15 -69°; N2-C3-O6-C7 -116°; C3-O6-C7-C8 178°; hydrogen bond O5-H···O9 2.10 Å | 6.20 |

## C/N=C(/CO)[S@@](C)=O

| conformer | shape | energy above the lowest (kJ/mol) |
| --- | --- | --- |
| 1 | N2-C3-C4-O5 -131°; C3-C4-O5-H14 -72°; N2-C3-S6-C7 83°; hydrogen bond O5-H···O8 1.97 Å | 0.00 |
| 2 | N2-C3-C4-O5 -4°; C3-C4-O5-H14 4°; N2-C3-S6-C7 82°; hydrogen bond O5-H···N2 2.03 Å | 5.67 |
| 3 | N2-C3-C4-O5 10°; C3-C4-O5-H14 -11°; N2-C3-S6-C7 -84°; hydrogen bond O5-H···N2 2.04 Å | 13.50 |